Tautomers (calculated, isolated molecules, 298.15 K, from a machine-learned potential, ±0.5 kcal/mol)

| tautomer A | tautomer B | ΔH (A to B) (kcal/mol) | ΔG (A to B) (kcal/mol) | B at equilibrium (%) |
| --- | --- | --- | --- | --- |
| O=CC1CN1c1ccc(Cl)cc1 | OC=C1CN1c1ccc(Cl)cc1 | 19.5 | 19.5 | <1 |